Heats of reaction, calculated (isolated molecules, 298.15 K, machine-learned potential, ±0.6 kcal/mol)

{"reaction": "CCC1CN(O)CCO1 + methane, C = ethane, CC + CC1CN(O)CCO1", "reaction_enthalpy_kcal_per_mol": 2.6}
{"reaction": "NN1CCOCC1 + chlorine, ClCl = NN1CCOC(Cl)C1 + hydrogen chloride, Cl", "reaction_enthalpy_kcal_per_mol": -32.2}
{"reaction": "N#CC1CCC(C2CC2)C1 + methane, C = hydrogen cyanide, C#N + CC1CCC(C2CC2)C1", "reaction_enthalpy_kcal_per_mol": 10.2}
{"reaction": "Cc1ccc2nc[nH]c2c1 + nitric acid, O[N+](=O)[O-] = Cc1cc([N+](=O)[O-])c2nc[nH]c2c1 + water, O", "reaction_enthalpy_kcal_per_mol": -26.1}